Computed forces (±9 meV/Å), one bond to hydrogen stretched or pressed. Atoms in the order of the SMILES, hydrogens last

molecule,bond,relaxed length (Å),length (Å),"force on H, away from its neighbour (meV/Å)",energy above the relaxed shape (meV)
O=C/C=C/C=C/c1ccc(Cl)cc1,C4–H16,1.086,0.955,6555,377
COCC(=C=O)CC(=O)OC,C11–H21,1.087,1.195,-2690,163
CC(C)/C=C/[C@@H]1C[C@@H]1N(C)C,C3–H18,1.089,1.002,3730,149